Calculated conformers (isolated molecules, atoms numbered as in the SMILES, hydrogens last, machine-learned potential, ±0.004 eV):

**OCCOB(O)[C@@H]1C[C@H]2O[C@@H](C(O)O)CC[C@]21O**

conformer: shape | energy above the lowest (eV)
1: H19-O1-C2-C3 -50°; O1-C2-C3-O4 58°; C2-C3-O4-B5 145°; C3-O4-B5-O6 179°; O4-B5-O6-H24 -177°; hydrogen bond O6-H···O18 1.86 Å; hydrogen bond O14-H···O10 2.14 Å | 0.000
2: H19-O1-C2-C3 -70°; O1-C2-C3-O4 -176°; C2-C3-O4-B5 -140°; C3-O4-B5-O6 -1°; O4-B5-O6-H24 -179°; hydrogen bond O18-H···O4 2.12 Å | 0.099
3: H19-O1-C2-C3 52°; O1-C2-C3-O4 -60°; C2-C3-O4-B5 -132°; C3-O4-B5-O6 176°; O4-B5-O6-H24 -2° | 0.131
4: H19-O1-C2-C3 -170°; O1-C2-C3-O4 70°; C2-C3-O4-B5 -173°; C3-O4-B5-O6 -2°; O4-B5-O6-H24 0°; hydrogen bond O14-H···O10 2.16 Å; hydrogen bond O18-H···O4 2.03 Å | 0.147
5: H19-O1-C2-C3 -74°; O1-C2-C3-O4 -180°; C2-C3-O4-B5 106°; C3-O4-B5-O6 174°; O4-B5-O6-H24 1°; hydrogen bond O13-H···O10 2.14 Å | 0.306

**OCCOB(O)NCc1conn1**

1: H14-O1-C2-C3 -162°; O1-C2-C3-O4 75°; C2-C3-O4-B5 -88°; C3-O4-B5-O6 18°; O4-B5-O6-H19 20°; hydrogen bond O6-H···O1 1.87 Å | 0.000
2: H14-O1-C2-C3 165°; O1-C2-C3-O4 -76°; C2-C3-O4-B5 87°; C3-O4-B5-O6 -20°; O4-B5-O6-H19 -16°; hydrogen bond O6-H···O1 1.86 Å | 0.010
3: H14-O1-C2-C3 85°; O1-C2-C3-O4 -59°; C2-C3-O4-B5 90°; C3-O4-B5-O6 14°; O4-B5-O6-H19 -22°; hydrogen bond O1-H···N13 2.16 Å | 0.015
4: H14-O1-C2-C3 -50°; O1-C2-C3-O4 60°; C2-C3-O4-B5 -178°; C3-O4-B5-O6 -6°; O4-B5-O6-H19 163°; hydrogen bond O6-H···N13 2.06 Å | 0.050
5: H14-O1-C2-C3 79°; O1-C2-C3-O4 179°; C2-C3-O4-B5 -175°; C3-O4-B5-O6 1°; O4-B5-O6-H19 -1° | 0.209

**OCCOB(O)c1ccnc2cccnc12**

1: H17-O1-C2-C3 28°; O1-C2-C3-O4 59°; C2-C3-O4-B5 -88°; C3-O4-B5-O6 -2°; O4-B5-O6-H22 -179°; hydrogen bond O1-H···O6 2.13 Å; hydrogen bond O6-H···N15 1.84 Å | 0.000
2: H17-O1-C2-C3 -52°; O1-C2-C3-O4 60°; C2-C3-O4-B5 98°; C3-O4-B5-O6 0°; O4-B5-O6-H22 -180°; hydrogen bond O6-H···N15 1.86 Å | 0.006
3: H17-O1-C2-C3 169°; O1-C2-C3-O4 -67°; C2-C3-O4-B5 -84°; C3-O4-B5-O6 -1°; O4-B5-O6-H22 -179°; hydrogen bond O6-H···N15 1.87 Å | 0.095
4: H17-O1-C2-C3 -59°; O1-C2-C3-O4 -65°; C2-C3-O4-B5 173°; C3-O4-B5-O6 0°; O4-B5-O6-H22 179°; hydrogen bond O6-H···N15 1.87 Å | 0.103
5: H17-O1-C2-C3 -53°; O1-C2-C3-O4 59°; C2-C3-O4-B5 152°; C3-O4-B5-O6 -167°; O4-B5-O6-H22 171°; hydrogen bond O6-H···N15 1.84 Å | 0.305